# Calculated conformers (gas phase, atoms numbered as in the SMILES, hydrogens last, ±0.4 kJ/mol)

## C=C(C)[C@@H]1C[C@H]1C(=O)OC

conformer: shape, ΔE (kJ/mol)
- 1: C1-C2-C4-C5 -24°; C5-C6-C7-O8 30°; C6-C7-O9-C10 -180°, 0.00
- 2: C1-C2-C4-C5 94°; C5-C6-C7-O8 33°; C6-C7-O9-C10 -180°, 1.63
- 3: C1-C2-C4-C5 -26°; C5-C6-C7-O8 -150°; C6-C7-O9-C10 179°, 5.00
- 4: C1-C2-C4-C5 95°; C5-C6-C7-O8 -147°; C6-C7-O9-C10 180°, 6.61

## C=C(C)[C@@H]1C[C@@H]1C(C)(C)C

- 1: C1-C2-C4-C5 -26°; C5-C6-C7-C8 -46°, 0.00
- 2: C1-C2-C4-C5 161°; C5-C6-C7-C8 86°, 4.36

## C=C(C)[C@@H]1C[C@H]1C(C)(C)C

- 1: C1-C2-C4-C5 -21°; C5-C6-C7-C8 30°, 0.00
- 2: C1-C2-C4-C5 96°; C5-C6-C7-C8 43°, 1.74

## C=C(C)[C@@H]1C[C@H]1C(F)(F)F

- 1: C1-C2-C4-C5 -24°; C5-C6-C7-F8 34°, 0.00
- 2: C1-C2-C4-C5 97°; C5-C6-C7-F8 155°, 1.40

## C=C(C)[C@@H]1C[C@@H]1C(N)=O

- 1: C1-C2-C4-C5 -31°; C5-C6-C7-N8 -31°; C6-C7-N8-H19 -171°, 0.00
- 2: C1-C2-C4-C5 -32°; C5-C6-C7-N8 166°; C6-C7-N8-H19 13°, 1.16
- 3: C1-C2-C4-C5 -34°; C5-C6-C7-N8 166°; C6-C7-N8-H19 -179°, 1.20
- 4: C1-C2-C4-C5 169°; C5-C6-C7-N8 168°; C6-C7-N8-H19 170°, 2.10
- 5: C1-C2-C4-C5 120°; C5-C6-C7-N8 -33°; C6-C7-N8-H19 -172°, 11.49

## C=C(C)[C@@H]1C[C@@H]1CC(=O)O

- 1: C1-C2-C4-C5 -13°; C5-C6-C7-C8 -159°; C6-C7-C8-O9 0°; C7-C8-O10-H22 180°, 0.00
- 2: C1-C2-C4-C5 -22°; C5-C6-C7-C8 83°; C6-C7-C8-O9 5°; C7-C8-O10-H22 -179°, 3.63
- 3: C1-C2-C4-C5 -22°; C5-C6-C7-C8 73°; C6-C7-C8-O9 -103°; C7-C8-O10-H22 -177°, 4.66
- 4: C1-C2-C4-C5 -16°; C5-C6-C7-C8 -161°; C6-C7-C8-O9 114°; C7-C8-O10-H22 179°, 4.68
- 5: C1-C2-C4-C5 142°; C5-C6-C7-C8 -160°; C6-C7-C8-O9 -7°; C7-C8-O10-H22 179°, 9.63